Computed positions (Å), relaxed molecules. Atoms in the order of the SMILES, hydrogens last

C1: at (1.98, -0.27, -1.81)
C2: at (0.46, -0.42, -1.93)
C3: at (-0.16, 0.83, -2.56)
C4: at (-0.17, -0.76, -0.62)
C5: at (-0.85, -1.91, -0.33)
N6: at (-1.30, -1.89, 0.97)
C7: at (-0.91, -0.71, 1.56)
C8: at (-1.13, -0.24, 2.85)
C9: at (-0.61, 1.00, 3.18)
C10: at (0.10, 1.76, 2.24)
C11: at (0.32, 1.29, 0.95)
C12: at (-0.19, 0.03, 0.59)
H13: at (2.23, 0.56, -1.15)
H14: at (2.43, -1.17, -1.41)
H15: at (2.42, -0.06, -2.78)
H16: at (0.27, -1.26, -2.60)
H17: at (-1.24, 0.70, -2.68)
H18: at (0.00, 1.70, -1.92)
H19: at (0.28, 1.03, -3.53)
H20: at (-1.05, -2.75, -0.97)
H21: at (-1.82, -2.62, 1.42)
H22: at (-1.67, -0.83, 3.58)
H23: at (-0.76, 1.39, 4.17)
H24: at (0.49, 2.72, 2.52)
H25: at (0.87, 1.89, 0.24)

Bonds of each atom but hydrogen, with their lengths:
C1: C2 1.53, H13 1.09, H14 1.08, H15 1.09
C2: C1 1.53, C3 1.53, C4 1.49, H16 1.09
C3: C2 1.53, H17 1.09, H18 1.09, H19 1.08
C4: C2 1.49, C5 1.37, C12 1.45
C5: C4 1.37, N6 1.38, H20 1.07
N6: C5 1.38, C7 1.38, H21 1.00
C7: N6 1.38, C8 1.39, C12 1.42
C8: C7 1.39, C9 1.38, H22 1.08
C9: C8 1.38, C10 1.40, H23 1.07
C10: C9 1.40, C11 1.39, H24 1.07
C11: C10 1.39, C12 1.41, H25 1.08
C12: C4 1.45, C7 1.42, C11 1.41

Aromatic bonds: C4:C5, C4:C12, C5:N6, N6:C7, C7:C8, C7:C12, C8:C9, C9:C10, C10:C11, C11:C12

SMILES: CC(C)c1c[nH]c2ccccc12

---

C1: at (-2.36, 1.06, -0.58)
C2: at (-1.13, 0.80, 0.23)
O3: at (-1.06, 0.90, 1.43)
C4: at (0.14, 0.44, -0.57)
C5: at (1.02, 1.69, -0.50)
O6: at (0.90, 2.69, -1.15)
N7: at (1.95, 1.47, 0.49)
C8: at (1.91, 0.20, 1.06)
O9: at (2.53, -0.18, 2.00)
C10: at (0.99, -0.61, 0.15)
O11: at (0.30, -1.57, 0.93)
C12: at (-0.20, -2.61, 0.24)
F13: at (-0.80, -3.41, 1.08)
F14: at (0.74, -3.29, -0.42)
F15: at (-1.09, -2.21, -0.69)
H16: at (-2.14, 1.83, -1.32)
H17: at (-2.63, 0.15, -1.12)
H18: at (-3.17, 1.37, 0.07)
H19: at (-0.09, 0.20, -1.60)
H20: at (2.56, 2.20, 0.83)
H21: at (1.64, -1.12, -0.57)

Bonds of each atom but hydrogen, with their lengths:
C1: C2 1.50, H16 1.09, H17 1.09, H18 1.08
C2: C1 1.50, O3 1.21, C4 1.54
O3: C2 1.21
C4: C2 1.54, C5 1.53, C10 1.53, H19 1.08
C5: C4 1.53, O6 1.20, N7 1.38
O6: C5 1.20
N7: C5 1.38, C8 1.39, H20 1.01
C8: N7 1.39, O9 1.19, C10 1.53
O9: C8 1.19
C10: C4 1.53, C8 1.53, O11 1.42, H21 1.10
O11: C10 1.42, C12 1.34
C12: O11 1.34, F13 1.31, F14 1.33, F15 1.35
F13: C12 1.31
F14: C12 1.33
F15: C12 1.35

Double bonds: C2=O3, C5=O6, C8=O9

SMILES: CC(=O)[C@H]1C(=O)NC(=O)[C@H]1OC(F)(F)F

---

O1: at (-2.41, -0.95, 1.03)
C2: at (-1.53, -1.65, 0.17)
C3: at (-0.44, -0.80, -0.41)
C4: at (-0.44, -0.26, -1.63)
C5: at (0.79, 0.55, -1.90)
C6: at (1.75, 0.09, -0.79)
C7: at (0.82, -0.42, 0.34)
C8: at (0.66, 0.66, 1.38)
C9: at (-0.40, 1.66, 1.35)
O10: at (-0.45, 0.57, 2.30)
H11: at (-1.87, -0.51, 1.69)
H12: at (-1.08, -2.51, 0.69)
H13: at (-2.14, -2.04, -0.64)
H14: at (-1.25, -0.37, -2.34)
H15: at (0.58, 1.62, -1.83)
H16: at (1.21, 0.38, -2.90)
H17: at (2.35, -0.74, -1.15)
H18: at (2.42, 0.87, -0.45)
H19: at (1.25, -1.29, 0.84)
H20: at (1.58, 0.93, 1.88)
H21: at (-0.24, 2.63, 1.79)
H22: at (-1.16, 1.59, 0.57)

Bonds of each atom but hydrogen, with their lengths:
O1: C2 1.42, H11 0.96
C2: O1 1.42, C3 1.50, H12 1.10, H13 1.09
C3: C2 1.50, C4 1.33, C7 1.51
C4: C3 1.33, C5 1.50, H14 1.08
C5: C4 1.50, C6 1.54, H15 1.09, H16 1.10
C6: C5 1.54, C7 1.55, H17 1.09, H18 1.08
C7: C3 1.51, C6 1.55, C8 1.51, H19 1.09
C8: C7 1.51, C9 1.46, O10 1.44, H20 1.08
C9: C8 1.46, O10 1.45, H21 1.08, H22 1.09
O10: C8 1.44, C9 1.45

Double bond: C3=C4

SMILES: OCC1=CCC[C@H]1[C@H]1CO1

---

O1: at (0.68, 1.10, -0.90)
C2: at (0.33, 0.29, -0.07)
C3: at (0.81, 0.31, 1.33)
C4: at (1.64, 1.29, 1.72)
Cl5: at (2.24, 1.41, 3.31)
C6: at (-0.60, -0.85, -0.42)
C7: at (-1.31, -0.63, -1.73)
F8: at (-1.97, -1.77, -2.08)
F9: at (-2.25, 0.34, -1.57)
H10: at (0.48, -0.45, 2.02)
H11: at (1.97, 2.06, 1.04)
H12: at (-1.34, -1.00, 0.37)
H13: at (-0.01, -1.77, -0.49)
H14: at (-0.66, -0.34, -2.54)

Bonds of each atom but hydrogen, with their lengths:
O1: C2 1.21
C2: O1 1.21, C3 1.48, C6 1.51
C3: C2 1.48, C4 1.34, H10 1.08
C4: C3 1.34, Cl5 1.70, H11 1.08
Cl5: C4 1.70
C6: C2 1.51, C7 1.51, H12 1.09, H13 1.10
C7: C6 1.51, F8 1.36, F9 1.36, H14 1.08
F8: C7 1.36
F9: C7 1.36

Double bonds: O1=C2, C3=C4

C3=C4 E: C2 and Cl5 on opposite sides

SMILES: O=C(/C=C/Cl)CC(F)F